Distorted molecules: calculated positions (bohr) and forces (hartree/bohr, ±0.00018); atoms in the order of the SMILES, hydrogens last

C=C(C)NC(=S)NS

Energy above the relaxed shape: 0.0201 hartree

C1: at (-0.509, -2.877, -3.006); force (-0.0002, -0.0006, -0.0006)
C2: at (0.015, -0.591, -2.079); force (0.0002, 0.0009, 0.0002)
C3: at (0.966, 1.540, -3.689); force (0.0006, -0.0002, 0.0007)
N4: at (-0.218, 0.181, 0.460); force (-0.0002, -0.0006, 0.0004)
C5: at (-1.019, -1.048, 2.540); force (0.0003, -0.0017, -0.0024)
S6: at (-2.031, -3.994, 2.799); force (0.0002, 0.0006, 0.0003)
N7: at (-0.972, 0.413, 4.715); force (-0.0001, 0.0081, 0.0007)
S8: at (0.146, 3.367, 5.017); force (0.0589, -0.0201, 0.0078)
H9: at (-1.197, -4.403, -1.857); force (0.0000, 0.0000, 0.0000)
H10: at (-0.223, -3.175, -5.005); force (-0.0001, 0.0000, 0.0003)
H11: at (2.806, 2.199, -3.027); force (-0.0003, -0.0001, 0.0000)
H12: at (1.161, 0.927, -5.635); force (0.0000, -0.0002, -0.0005)
H13: at (-0.333, 3.139, -3.634); force (-0.0003, 0.0003, 0.0000)
H14: at (0.282, 1.997, 0.779); force (0.0003, 0.0005, 0.0004)
H15: at (-1.494, -0.541, 6.275); force (0.0002, -0.0006, 0.0008)
H16: at (3.113, 2.761, 5.413); force (-0.0595, 0.0138, -0.0081)

C/C(=C/N)C(=O)O

Energy above the relaxed shape: 0.0597 hartree

C1: at (0.458, 0.230, 3.396); force (-0.0042, -0.0202, -0.0167)
C2: at (0.043, 0.068, 0.650); force (-0.0280, -0.0164, -0.0924)
C3: at (-1.587, -1.783, -0.355); force (0.0549, 0.0591, -0.0297)
N4: at (-2.044, -2.263, -2.838); force (-0.0500, -0.0532, -0.0377)
C5: at (1.249, 1.911, -1.422); force (-0.0631, -0.0870, 0.0411)
O6: at (0.867, 1.586, -3.741); force (0.0328, 0.0383, 0.0563)
O7: at (2.546, 3.598, -0.032); force (0.0302, 0.0290, -0.0793)
H8: at (-0.049, 2.052, 3.885); force (-0.0082, 0.0387, 0.0228)
H9: at (2.462, 0.021, 3.667); force (0.0057, -0.0081, 0.0173)
H10: at (-0.846, -1.110, 4.351); force (0.0188, 0.0056, -0.0017)
H11: at (-2.446, -3.028, 0.824); force (-0.0244, -0.0340, 0.0370)
H12: at (-1.375, -1.160, -4.310); force (-0.0060, -0.0118, 0.0251)
H13: at (-3.392, -3.866, -3.360); force (0.0512, 0.0629, 0.0225)
H14: at (3.453, 4.506, -1.461); force (-0.0099, -0.0029, 0.0355)

C=C[C@@H](OC/C=C/OC)Oc1ccccc1

Energy above the relaxed shape: 0.2264 hartree

C1: at (-1.538, 0.347, -6.199); force (-0.1026, -0.1671, -0.1074)
C2: at (-0.450, 1.953, -5.016); force (0.1253, 0.1834, 0.0740)
C3: at (-0.905, 2.756, -2.431); force (-0.0460, 0.0258, 0.0639)
O4: at (-2.038, 0.734, -1.080); force (-0.0166, 0.0369, 0.0075)
C5: at (-3.204, 1.539, 1.362); force (0.0520, 0.0162, -0.0028)
C6: at (-3.843, -0.792, 2.587); force (-0.0791, -0.0189, 0.0216)
C7: at (-6.288, -1.590, 3.141); force (0.0417, 0.1074, -0.0584)
O8: at (-7.165, -3.274, 4.597); force (-0.0065, -0.0874, 0.0388)
C9: at (-5.332, -5.273, 5.423); force (0.0350, 0.0909, -0.0329)
O10: at (1.404, 3.620, -1.214); force (-0.1168, 0.0388, -0.0221)
C11: at (3.058, 1.956, -0.910); force (0.1796, 0.1309, 0.0350)
C12: at (5.524, 3.475, -0.451); force (0.0347, -0.0500, 0.0434)
C13: at (7.927, 2.226, 0.184); force (-0.3262, -0.1689, -0.1248)
C14: at (7.845, -0.542, -0.206); force (-0.0410, 0.0073, -0.0144)
C15: at (5.655, -1.956, -1.062); force (0.0295, 0.1716, 0.0420)
C16: at (3.428, -0.342, -1.346); force (-0.0417, -0.2119, -0.0361)
H17: at (-2.857, -0.947, -5.162); force (0.0091, 0.0150, -0.0145)
H18: at (-1.213, -0.113, -8.229); force (-0.0011, 0.0065, 0.0209)
H19: at (1.046, 3.360, -5.681); force (-0.0201, -0.0252, -0.0089)
H20: at (-2.165, 4.616, -2.106); force (0.0244, -0.0408, -0.0197)
H21: at (-4.794, 2.838, 1.405); force (-0.0030, 0.0043, -0.0225)
H22: at (-1.556, 2.564, 2.423); force (-0.0308, -0.0183, -0.0150)
H23: at (-2.334, -1.718, 3.285); force (0.0473, -0.0380, 0.0225)
H24: at (-7.795, -0.279, 2.363); force (0.0134, -0.0199, 0.0110)
H25: at (-6.262, -6.771, 6.079); force (-0.0454, -0.0537, 0.0279)
H26: at (-4.175, -4.345, 6.888); force (-0.0012, -0.0097, -0.0069)
H27: at (-4.183, -5.838, 3.791); force (-0.0020, 0.0051, 0.0049)
H28: at (5.351, 5.476, 0.018); force (-0.0028, -0.0035, -0.0087)
H29: at (9.261, 3.008, 0.700); force (0.2378, 0.1403, 0.0893)
H30: at (9.488, -1.592, 0.102); force (0.0271, -0.0129, 0.0051)
H31: at (5.745, -3.755, -1.585); force (-0.0012, -0.0725, -0.0164)
H32: at (1.659, -1.512, -1.828); force (0.0274, 0.0181, 0.0039)

CC/N=C\OC

Energy above the relaxed shape: 0.0085 hartree

C1: at (0.627, 5.067, -1.109); force (0.0204, -0.0064, 0.0288)
C2: at (0.085, 2.273, -1.074); force (0.0018, -0.0036, 0.0057)
N3: at (0.839, 1.159, 1.362); force (0.0093, 0.0694, -0.0165)
C4: at (0.494, -1.079, 1.649); force (-0.0179, -0.1030, 0.0277)
O5: at (-0.678, -2.685, -0.073); force (0.0105, 0.0223, -0.0036)
C6: at (-0.868, -5.249, 0.619); force (-0.0136, -0.0020, 0.0010)
H7: at (-0.355, 5.974, 0.483); force (0.0024, -0.0008, -0.0081)
H8: at (0.128, 5.903, -2.847); force (-0.0098, 0.0104, -0.0197)
H9: at (2.665, 5.365, -0.835); force (-0.0061, 0.0010, 0.0004)
H10: at (1.083, 1.238, -2.550); force (-0.0006, 0.0032, -0.0033)
H11: at (-1.919, 1.997, -1.374); force (-0.0061, -0.0054, -0.0007)
H12: at (0.985, -2.169, 3.419); force (-0.0013, 0.0172, -0.0163)
H13: at (-1.778, -6.179, -0.974); force (0.0032, -0.0005, 0.0003)
H14: at (0.961, -6.124, 0.962); force (0.0000, 0.0012, 0.0031)
H15: at (-2.167, -5.434, 2.226); force (0.0077, -0.0030, 0.0010)